**Tautomers (computed, gas phase, 298.15 K, machine-learned potential, ±0.015 eV)**

tautomer A	tautomer B	ΔH (A to B) (eV)	ΔG (A to B) (eV)	B at equilibrium (%)
COC(=O)CC(=O)O	COC(O)=CC(=O)O	0.366	0.405	<1
COC(=O)CC(=O)O	COC(=O)C=C(O)O	0.328	0.366	<1
Nc1nccc(F)n1	N=c1nc(F)cc[nH]1	0.690	0.688	<1
Nc1nccc(F)n1	N=c1nccc(F)[nH]1	0.991	0.985	<1
CC(=N)CF	CC(N)=CF	0.109	0.121	<1
CC(=N)CF	C=C(N)CF	0.154	0.171	<1
O=CCCS	OC=CCS	0.338	0.342	<1
CNc1nnc(NO)s1	CN=c1[nH][nH]c(=NO)s1	0.409	0.399	<1
CNc1nnc(NO)s1	CN=c1[nH]nc(NO)s1	0.199	0.171	<1
CNc1nnc(NO)s1	CNc1n[nH]c(=NO)s1	-0.042	-0.034	79
NC(=S)CC(=O)O	NC(=S)C=C(O)O	0.322	0.354	<1
NC(=S)CC(=O)O	N=C(S)C=C(O)O	0.741	0.761	<1
NC(=S)CC(=O)O	N=C(S)CC(=O)O	0.463	0.454	<1
NC(=S)CC(=O)O	NC(S)=CC(=O)O	0.229	0.240	<1